Enthalpies of isomers (computed, gas phase, 298.15 K)

C5H10ClNO (±0.008 eV):

isomer,enthalpy above the lowest of these (eV)
NCC/C(O)=C/CCl,0.000
NCC/C(O)=C\CCl,0.073

C13H14N2S (±0.011 eV):

isomer,enthalpy above the lowest of these (eV)
C=C[C@H](CN)S/C=C/c1ccc(C#N)cc1,0.000
C=C[C@H](CN)S/C=C\c1ccc(C#N)cc1,0.056

C7H17N3O (±0.02 eV):

isomer,enthalpy above the lowest of these (eV)
CC(=O)NC[C@H](N)CN(C)C,0.296
CN(C)C[C@H](CCN)C(N)=O,0.173
CN(C)COC(=N)CN(C)C,1.457
CCCNC(=O)NCN(C)C,0.000